# Conformers, computed (gas phase, atoms numbered as in the SMILES, hydrogens last, ±0.004 eV)

## CC(=O)/C=C/C=C\C=C/OC(F)(F)F

{"conformer": "1", "shape": "C1-C2-C4-C5 -179°; C4-C5-C6-C7 -180°; C6-C7-C8-C9 -179°; C8-C9-O10-C11 -178°; C9-O10-C11-F12 -179°", "energy_above_the_lowest_ev": 0.000}
{"conformer": "2", "shape": "C1-C2-C4-C5 -1°; C4-C5-C6-C7 180°; C6-C7-C8-C9 179°; C8-C9-O10-C11 -179°; C9-O10-C11-F12 180°", "energy_above_the_lowest_ev": 0.005}
{"conformer": "3", "shape": "C1-C2-C4-C5 2°; C4-C5-C6-C7 177°; C6-C7-C8-C9 -50°; C8-C9-O10-C11 169°; C9-O10-C11-F12 179°", "energy_above_the_lowest_ev": 0.122}

## CC(=O)/C=C/C=C\C=C\OC(F)(F)F

{"conformer": "1", "shape": "C1-C2-C4-C5 0°; C4-C5-C6-C7 -180°; C6-C7-C8-C9 180°; C8-C9-O10-C11 179°; C9-O10-C11-F12 -60°", "energy_above_the_lowest_ev": 0.000}
{"conformer": "2", "shape": "C1-C2-C4-C5 178°; C4-C5-C6-C7 179°; C6-C7-C8-C9 -180°; C8-C9-O10-C11 176°; C9-O10-C11-F12 179°", "energy_above_the_lowest_ev": 0.003}
{"conformer": "3", "shape": "C1-C2-C4-C5 1°; C4-C5-C6-C7 -180°; C6-C7-C8-C9 -180°; C8-C9-O10-C11 0°; C9-O10-C11-F12 -180°", "energy_above_the_lowest_ev": 0.049}
{"conformer": "4", "shape": "C1-C2-C4-C5 180°; C4-C5-C6-C7 -180°; C6-C7-C8-C9 -180°; C8-C9-O10-C11 -1°; C9-O10-C11-F12 -180°", "energy_above_the_lowest_ev": 0.058}
{"conformer": "5", "shape": "C1-C2-C4-C5 -1°; C4-C5-C6-C7 172°; C6-C7-C8-C9 -42°; C8-C9-O10-C11 -175°; C9-O10-C11-F12 179°", "energy_above_the_lowest_ev": 0.114}

## CC/N=C/C=C/CC(=O)O

{"conformer": "1", "shape": "C1-C2-N3-C4 -120°; N3-C4-C5-C6 180°; C5-C6-C7-C8 -133°; C6-C7-C8-O9 -14°; C7-C8-O10-H21 178°", "energy_above_the_lowest_ev": 0.000}
{"conformer": "2", "shape": "C1-C2-N3-C4 -119°; N3-C4-C5-C6 -180°; C5-C6-C7-C8 133°; C6-C7-C8-O9 15°; C7-C8-O10-H21 -178°", "energy_above_the_lowest_ev": 0.000}
{"conformer": "3", "shape": "C1-C2-N3-C4 -120°; N3-C4-C5-C6 179°; C5-C6-C7-C8 -120°; C6-C7-C8-O9 127°; C7-C8-O10-H21 -180°", "energy_above_the_lowest_ev": 0.022}
{"conformer": "4", "shape": "C1-C2-N3-C4 121°; N3-C4-C5-C6 180°; C5-C6-C7-C8 -119°; C6-C7-C8-O9 127°; C7-C8-O10-H21 -180°", "energy_above_the_lowest_ev": 0.023}